## Enthalpies of isomers, calculated (isolated molecules, 298.15 K)

### C6H10N2O4 (±2 kJ/mol)

isomer	ΔH relative to the lowest isomer listed (kJ/mol)
CC(=O)NCC(=O)NCC(=O)O	0
CC(=O)OCNC(=O)CC(N)=O	3
CC(=O)O[C@@H](N)C(=O)NCC=O	100
CC(=O)[C@@H]1CN([N+](=O)[O-])CCO1	505

### C7H9FN2O3 (±1 kJ/mol)

isomer	ΔH relative to the lowest isomer listed (kJ/mol)
C[C@@H]1[C@@H](F)CCO[C@@]1(C#N)[N+](=O)[O-]	0
C[C@@H]1[C@@H](F)CCO[C@]1(C#N)[N+](=O)[O-]	1
C[C@@H]1[C@H](F)CCO[C@@]1(C#N)[N+](=O)[O-]	3
C[C@@H]1[C@H](F)CCO[C@]1(C#N)[N+](=O)[O-]	6

### C11H18N2O5 (±3 kJ/mol)

isomer	ΔH relative to the lowest isomer listed (kJ/mol)
CCOC(=O)[C@@]1(C(=O)OCCC=O)NC[C@@H]1CN	0
CCO[C@@]12COO[C@@H]1C[C@@](C=O)(NC(C)=O)CN2	187

### C5H8N2O5 (±2 kJ/mol)

isomer	ΔH relative to the lowest isomer listed (kJ/mol)
N[C@@H](C(=O)O)C(=O)NCC(=O)O	0
NC(=O)COC(=O)[C@@H](N)C(=O)O	29
NC(=O)[C@@H](N)C(=O)OCC(=O)O	29
CC(=O)ONC(=O)NCC(=O)O	162
COC(=O)NC(=O)NOC(C)=O	164
O=C(O)N1CCO[C@@H]([N+](=O)[O-])C1	378
CC(=O)COC(=O)[C@@H](N)[N+](=O)[O-]	410
CC(=O)[C@@H](N)C(=O)OC[N+](=O)[O-]	415

### C5H5NS (±1.4 kJ/mol)

isomer	ΔH relative to the lowest isomer listed (kJ/mol)
Sc1cccnc1	0
CSC#CCC#N	191

### C5H7BrO2 (±0.8 kJ/mol)

isomer	ΔH relative to the lowest isomer listed (kJ/mol)
C[C@@]12C[C@@H](Br)O[C@@H]1O2	0
C[C@@]12C[C@H](Br)O[C@@H]1O2	1

### C11H20OSi (±1 kJ/mol)

isomer	ΔH relative to the lowest isomer listed (kJ/mol)
C=C(C)C(=C)CO/C=C/[Si](C)(C)C	0
C=C(C)C(=C)CO/C=C\[Si](C)(C)C	4

### C5H13NS (±1.4 kJ/mol)

isomer	ΔH relative to the lowest isomer listed (kJ/mol)
CC(C)C[C@@H](N)S	0
CCC[C@@H](N)CS	8
C[C@@H](CS)CCN	17